Enthalpies of isomers, computed (isolated molecules, 298.15 K):

C9H10ClFNPS (±0.01 eV)

isomer: ΔH relative to the lowest isomer listed (eV)
- CC#C[C@@]1(C#N)S[C@@H]([P@](C)CCl)[C@@H]1F: 0.010
- CC#C[C@@]1(C#N)S[C@@H]([P@](C)CCl)[C@H]1F: 0.008
- CC#C[C@@]1(C#N)S[C@@H]([P@@](C)CCl)[C@@H]1F: 0.000
- CC#C[C@@]1(C#N)S[C@@H]([P@@](C)CCl)[C@H]1F: 0.000

C9H13N (±0.009 eV)

- C=C(C)C/C(C#CC)=N\C: 0.169
- C=C(C)C/C(C#CC)=N/C: 0.000

C7H12N2O3 (±0.01 eV)

- NC(=O)[C@H]1CC[C@@H]([N+](=O)[O-])CC1: 0.056
- NC(=O)[C@H]1CC[C@H]([N+](=O)[O-])CC1: 0.000

C8H12SSi (±0.02 eV)

- C#CC[C@@H](C=C)S/C=C/[SiH3]: 3.434
- C=C[C@@H]([SiH3])S/C=C\C#CC: 3.176
- [SiH3][C@@H]1CC[C@H]1c1cccs1: 1.377
- c1csc([SiH2]CC2CC2)c1: 1.088
- C=C(C)[SiH2]Cc1cccs1: 0.814
- C=C(C)C[SiH2]c1cccs1: 0.621
- [SiH3]CSCc1ccccc1: 0.454
- CS[C@@H]([SiH3])c1ccccc1: 0.437
- CSc1cccc(C[SiH3])c1: 0.366
- SC[SiH2]Cc1ccccc1: 0.000

C18H25BrClNO2S (±0.015 eV)

- Cc1c(Br)cccc1N[C@@](Cl)([C@@H]1CC[C@@H]2CCC[C@H]2C1)S(C)(=O)=O: 0.233
- Cc1c(Br)cccc1N[C@@](Cl)([C@H]1CC[C@@H]2CCC[C@@H]2C1)S(C)(=O)=O: 0.079
- Cc1c(Br)cccc1N[C@@](Cl)([C@@H]1CC[C@H]2CCC[C@H]2C1)S(C)(=O)=O: 0.030
- Cc1c(Br)cccc1N[C@@](Cl)([C@@H]1CC[C@H]2CCC[C@@H]2C1)S(C)(=O)=O: 0.000

C7H14ClNO (±0.02 eV)

- COC/C=C/N(C)CCCl: 2.311
- CC(=O)NC[C@@H](Cl)C(C)C: 0.000